Computed heats of reaction (gas phase, 298.15 K, machine-learned potential, ±0.8 kcal/mol)

reaction: ΔH (kcal/mol), Gibbs energy of reaction (kcal/mol)
- NCc1cccc(OCC2CC2)c1 + ClCl = NC(Cl)c1cccc(OCC2CC2)c1 + Cl: -34.2, -33.0
- NCc1cccc(OCC2CC2)c1 + [H][H] = CC(C)COc1cccc(CN)c1: -38.3, -30.3
- NCc1cccc(OCC2CC2)c1 + ClCl = NCc1cccc(OC(Cl)C2CC2)c1 + Cl: -32.4, -31.4
- NCc1cccc(OCC2CC2)c1 + [H][H] = CCCCOc1cccc(CN)c1: -35.9, -28.4
- NCc1cccc(OCC2CC2)c1 + ClCl = NCc1cccc(OCC2CC2)c1Cl + Cl: -28.4, -27.3
- NCc1cccc(OCC2CC2)c1 + ClCl = NCc1ccc(Cl)c(OCC2CC2)c1 + Cl: -28.1, -27.4
- NCc1cccc(OCC2CC2)c1 + C = CN + Cc1cccc(OCC2CC2)c1: 4.3, 1.8
- NCc1cccc(OCC2CC2)c1 + O[N+](=O)[O-] = NCc1cc(OCC2CC2)ccc1[N+](=O)[O-] + O: -29.4, -27.3
- NCc1cccc(OCC=O)c1 + O[N+](=O)[O-] = NCc1ccc([N+](=O)[O-])c(OCC=O)c1 + O: -25.0, -23.2
- NCc1cccc(OCC=O)c1 + CN = CN=CCOc1cccc(CN)c1 + O: -6.0, -4.4
- NCc1cccc(OCC=O)c1 + CO = COC(O)COc1cccc(CN)c1: -13.1, -0.3
- NCc1cccc(OCC=O)c1 + O = NCc1cccc(OCC(O)O)c1: -9.1, 2.6
- NCc1cccc(OCC=O)c1 + OO = NCc1cccc(OCC(=O)O)c1 + O: -87.8, -86.2
- NCc1cccc(OCC=O)c1 + ClCl = NCc1cccc(OC(Cl)C=O)c1 + Cl: -29.7, -29.1
- NCc1cccc(OCC=O)c1 + ClCl = NCc1cc(Cl)cc(OCC=O)c1 + Cl: -29.9, -29.7
- NCc1cccc(OCC=O)c1 + C = CC=O + COc1cccc(CN)c1: 1.5, -0.7
- NCc1cccc(OCF)c1 + ClCl = NCc1ccc(Cl)c(OCF)c1 + Cl: -27.6, -27.0
- NCc1cccc(OCF)c1 + C = CN + Cc1cccc(OCF)c1: 4.0, 1.7
- NCc1cccc(OCF)c1 + ClCl = NCc1cccc(OC(F)Cl)c1 + Cl: -29.3, -28.6
- NCc1cccc(OCF)c1 + ClCl = NC(Cl)c1cccc(OCF)c1 + Cl: -34.2, -33.0
- NCc1cccc(OCF)c1 + ClCl = NCc1cc(Cl)cc(OCF)c1 + Cl: -29.1, -28.6
- NCc1cccc(OCF)c1 + O[N+](=O)[O-] = NCc1cc(OCF)cc([N+](=O)[O-])c1 + O: -30.5, -28.9
- NCc1cccc(OCF)c1 + O[N+](=O)[O-] = NCc1cc(OCF)ccc1[N+](=O)[O-] + O: -29.3, -27.1
- Nc1cccc(OCBr)c1 + ClCl = Nc1cc(OCBr)ccc1Cl + Cl: -30.1, -29.3
- Nc1cccc(OCBr)c1 + O[N+](=O)[O-] = Nc1cc(OCBr)ccc1[N+](=O)[O-] + O: -32.8, -31.0
- Nc1cccc(OCBr)c1 + O[N+](=O)[O-] = Nc1cccc(OCBr)c1[N+](=O)[O-] + O: -25.5, -23.7
- Nc1cccc(OCBr)c1 + ClCl = Nc1cccc(OC(Cl)Br)c1 + Cl: -25.3, -24.6
- Nc1cccc(OCBr)c1 + ClCl = Nc1ccc(Cl)c(OCBr)c1 + Cl: -26.8, -26.4
- Nc1cccc(OCBr)c1 + N = NCOc1cccc(N)c1 + Br: -0.6, 0.0
- Nc1cccc(OCBr)c1 + Cl = Nc1cccc(OCCl)c1 + Br: 1.7, 1.6